## Isomers, calculated (gas phase, 298.15 K)

### C4H5BO2 (±0.17 kcal/mol)

isomer,relative enthalpy (kcal/mol)
C#C/C=C\B(O)O,0.0
C#C/C=C/B(O)O,1.9

### C14H19N5O2 (±0.3 kcal/mol)

isomer,relative enthalpy (kcal/mol)
COC(=O)CN[C@H]1CNc2nc(/N=C/[C@H]3CN3)c(C)cc21,0.0
COC(=O)CN[C@H]1CNc2nc(/N=C\[C@H]3CN3)c(C)cc21,5.4
COC(=O)CN[C@H]1CNc2nc(/N=C\[C@@H]3CN3)c(C)cc21,6.1
COC(=O)CN[C@H]1CNc2nc(/N=C/[C@@H]3CN3)c(C)cc21,1.3

### C14H13N2P (±0.7 kcal/mol)

isomer,relative enthalpy (kcal/mol)
CP(C)c1cccnc1-c1ccc(C#N)cc1,1.5
N#Cc1ccc(C[P@H]c2ccc(N)cc2)cc1,0.0

### C8H6N6O3 (±0.3 kcal/mol)

isomer,relative enthalpy (kcal/mol)
O=C(Nc1ncon1)c1cnc(/C=N\O)cn1,2.1
O=C(Nc1ncon1)c1cnc(/C=N/O)cn1,0.0

### C5H6N2O (±0.18 kcal/mol)

isomer,relative enthalpy (kcal/mol)
C[C@H]1NC(=O)[C@H]1C#N,0.0
C[C@H]1NC(=O)[C@@H]1C#N,0.2

### C10H14F2O (±0.6 kcal/mol)

isomer,relative enthalpy (kcal/mol)
C=C/C=C(\C(=O)C(C)(C)C)C(F)F,0.0
C#C[C@H]1CC[C@@H](C(C)(C)C(F)F)O1,17.1

### C11H16N2S (±0.6 kcal/mol)

isomer,relative enthalpy (kcal/mol)
CSCN(C)/C=C/c1ccc(N)cc1,25.5
c1cnc(CCC[C@H]2CCCS2)cn1,13.4
c1cc(CCC[C@H]2CCSC2)ncn1,9.4
c1nc2c([nH]1)C[C@H]1SCCC[C@@H]1CC2,0.0

### C6H9NOS (±0.19 kcal/mol)

isomer,relative enthalpy (kcal/mol)
CS/N=C/C=C/[C@H]1CO1,0.0
CS/N=C\C=C/[C@H]1CO1,3.0
CS/N=C/C=C\[C@H]1CO1,1.9
CS/N=C\C=C\[C@H]1CO1,1.0